Computed bond lengths and angles (gas phase, atoms numbered as in the SMILES, hydrogens last)

COC[C@@](N)(O)CN

bond: length (Å)
C1-O2: 1.410
O2-C3: 1.418
C3-C4: 1.518
C4-N5: 1.443
C4-O6: 1.428
C4-C7: 1.519
C7-N8: 1.457

angle: value (degrees)
C1-O2-C3: 111.7
O2-C3-C4: 106.7
C3-C4-N5: 108.5
C3-C4-O6: 108.9
C3-C4-C7: 111.8
N5-C4-O6: 113.4
N5-C4-C7: 108.6
O6-C4-C7: 105.7
C4-C7-N8: 110.7

C[P@@](CS(C)(=O)=O)[C@@H]1CCC[C@@H](CCO)[C@@H]1C#N

bond: length (Å)
C1-P2: 1.833
P2-C3: 1.857
C3-S4: 1.774
S4-C5: 1.766
S4=O6: 1.436
S4=O7: 1.434
P2-C8: 1.861
C8-C9: 1.530
C9-C10: 1.526
C10-C11: 1.526
C11-C12: 1.531
C12-C13: 1.531
C13-C14: 1.515
C14-O15: 1.428
C12-C16: 1.547
C16-C17: 1.470
C17#N18: 1.157
C16-C8: 1.540

angle: value (degrees)
C1-P2-C3: 98.8
C1-P2-C8: 100.9
C3-P2-C8: 96.2
P2-C3-S4: 113.7
C3-S4-C5: 104.1
C3-S4-O6: 107.9
C3-S4-O7: 108.0
C5-S4-O6: 108.0
C5-S4-O7: 108.1
O6-S4-O7: 119.7
P2-C8-C9: 110.8
P2-C8-C16: 111.4
C9-C8-C16: 110.4
C8-C9-C10: 111.6

C[P@@](CS(C)(=O)=O)[C@@H]1CCC[C@@H](CCO)[C@H]1C#N

bond: length (Å)
C1-P2: 1.838
P2-C3: 1.856
C3-S4: 1.774
S4-C5: 1.766
S4=O6: 1.439
S4=O7: 1.432
P2-C8: 1.862
C8-C9: 1.535
C9-C10: 1.524
C10-C11: 1.523
C11-C12: 1.530
C12-C13: 1.531
C13-C14: 1.520
C14-O15: 1.420
C12-C16: 1.549
C16-C17: 1.466
C17#N18: 1.157
C16-C8: 1.540

angle: value (degrees)
C1-P2-C3: 98.8
C1-P2-C8: 104.0
C3-P2-C8: 102.7
P2-C3-S4: 112.8
C3-S4-C5: 104.4
C3-S4-O6: 107.7
C3-S4-O7: 108.3
C5-S4-O6: 107.7
C5-S4-O7: 108.0
O6-S4-O7: 119.7
P2-C8-C9: 107.5
P2-C8-C16: 118.3
C9-C8-C16: 108.9
C8-C9-C10: 112.3

C[P@@](CS(C)(=O)=O)[C@@H]1CCC[C@H](CCO)[C@@H]1C#N

bond: length (Å)
C1-P2: 1.832
P2-C3: 1.867
C3-S4: 1.775
S4-C5: 1.766
S4=O6: 1.435
S4=O7: 1.443
P2-C8: 1.859
C8-C9: 1.531
C9-C10: 1.529
C10-C11: 1.528
C11-C12: 1.526
C12-C13: 1.523
C13-C14: 1.524
C14-O15: 1.418
C12-C16: 1.543
C16-C17: 1.469
C17#N18: 1.157
C16-C8: 1.540

angle: value (degrees)
C1-P2-C3: 101.3
C1-P2-C8: 106.2
C3-P2-C8: 102.2
P2-C3-S4: 120.6
C3-S4-C5: 103.9
C3-S4-O6: 109.6
C3-S4-O7: 108.3
C5-S4-O6: 108.2
C5-S4-O7: 107.2
O6-S4-O7: 118.6
P2-C8-C9: 111.7
P2-C8-C16: 118.4
C9-C8-C16: 109.7
C8-C9-C10: 110.1

C[P@@](CS(C)(=O)=O)[C@@H]1CCC[C@H](CCO)[C@H]1C#N

bond: length (Å)
C1-P2: 1.839
P2-C3: 1.855
C3-S4: 1.774
S4-C5: 1.765
S4=O6: 1.439
S4=O7: 1.432
P2-C8: 1.868
C8-C9: 1.530
C9-C10: 1.519
C10-C11: 1.518
C11-C12: 1.528
C12-C13: 1.531
C13-C14: 1.524
C14-O15: 1.417
C12-C16: 1.549
C16-C17: 1.465
C17#N18: 1.158
C16-C8: 1.545

angle: value (degrees)
C1-P2-C3: 98.7
C1-P2-C8: 104.5
C3-P2-C8: 102.9
P2-C3-S4: 112.2
C3-S4-C5: 104.3
C3-S4-O6: 107.5
C3-S4-O7: 108.3
C5-S4-O6: 107.8
C5-S4-O7: 108.1
O6-S4-O7: 119.8
P2-C8-C9: 107.4
P2-C8-C16: 117.5
C9-C8-C16: 110.5
C8-C9-C10: 111.2

O=C[C@@]1(Cl)CCc2nn[nH]c2C[C@H]1C(F)(F)F

bond: length (Å)
O1=C2: 1.199
C2-C3: 1.538
C3-Cl4: 1.814
C3-C5: 1.523
C5-C6: 1.525
C6-C7: 1.488
C7:N8: 1.364
N8:N9: 1.301
N9:N10: 1.340
N10:C11: 1.352
C11-C12: 1.489
C12-C13: 1.534
C13-C14: 1.524
C14-F15: 1.339
C14-F16: 1.340
C14-F17: 1.332
C13-C3: 1.544
C11:C7: 1.372

angle: value (degrees)
O1-C2-C3: 123.9
C2-C3-Cl4: 100.2
C2-C3-C5: 110.5
C2-C3-C13: 109.2
Cl4-C3-C5: 110.0
Cl4-C3-C13: 106.2
C5-C3-C13: 119.0
C3-C5-C6: 117.1
C5-C6-C7: 114.1
C6-C7-N8: 122.4
C6-C7-C11: 129.2
N8-C7-C11: 108.4
C7-N8-N9: 109.4
N8-N9-N10: 106.8